**Reaction enthalpies from bond strengths, calculated (isolated molecules, 298.15 K, bond dissociation enthalpies in kJ/mol, machine-learned potential, ±2 kJ/mol)**

CN(C)c1nc(C(N)=O)cs1 + CCl (chloromethane) → C (methane) + CN(C)c1nc(C(N)=O)c(Cl)s1; broken H-C in CN(C)c1nc(C(N)=O)cs1 504.3, C-Cl in CCl (chloromethane) 349.7; formed H-C in C (methane) 438.0, C-Cl in CN(C)c1nc(C(N)=O)c(Cl)s1 407.4; ΔH 854.0 - 845.4 = 8.6 kJ/mol

O=CCCC(=O)Cl + CCl (chloromethane) → C (methane) + O=CCC(Cl)C(=O)Cl; broken H-C in O=CCCC(=O)Cl 394.9, C-Cl in CCl (chloromethane) 349.7; formed H-C in C (methane) 438.0, C-Cl in O=CCC(Cl)C(=O)Cl 306.7; ΔH 744.6 - 744.7 = -0.1 kJ/mol